**Calculated electron affinities of radicals (gas phase, 298.15 K, ±0.02 eV)**

radical: anion, electron affinity (eV)
- [C]#Cc1cccc(NCN)c1: [C-]#Cc1cccc(NCN)c1, 3.182
- C#Cc1cccc([N]CN)c1: C#Cc1cccc([N-]CN)c1, 1.996
- C#Cc1cccc(NC[NH])c1: C#Cc1cccc(NC[NH-])c1, 1.518
- [CH2]C(=O)C(=O)C[Si](C)(C)C: [CH2-]C(=O)C(=O)C[Si](C)(C)C, 2.372
- CC(=O)C(=O)[CH][Si](C)(C)C: CC(=O)C(=O)[CH-][Si](C)(C)C, 2.620